## Bonds broken and formed (calculated, gas phase, 298.15 K, bond dissociation enthalpies in kcal/mol, from a machine-learned potential, ±0.5 kcal/mol)

C=CSC(C=C)S(C)=O + hydrogen fluoride (F) → C=CF + C=CC(S)S(C)=O
Broken: C-S in C=CSC(C=C)S(C)=O 85.2, F-H in hydrogen fluoride (F) 136.3
Formed: C-F in C=CF 124.1, S-H in C=CC(S)S(C)=O 88.9
ΔH = 221.5 - 213.0 = 8.5 kcal/mol